Computed proton affinities (isolated molecules, 298.15 K, ±2 kJ/mol)

CC(=O)OC(CO)C[N+](=O)[O-]

ion formed: atom | proton affinity (kJ/mol)
CC(=[OH+])OC(CO)C[N+](=O)[O-]: O | 841
CC(=O)[OH+]C(CO)C[N+](=O)[O-]: O | 773

N#CCC(O)C(O)C(=O)O

N#CCC(O)C(O)C(O)=[OH+]: O | 811
[NH+]#CCC(O)C(O)C(=O)O: N | 799
N#CCC(O)C([OH2+])C(=O)O: O | 786
N#CCC([OH2+])C(O)C(=O)O: O | 767
N#CCC(O)C(O)C(=O)[OH2+]: O | 743

O=C(O)CCC(C(=O)O)c1ccc([N+](=O)[O-])cc1

O=C(O)CCC(C(O)=[OH+])c1ccc([N+](=O)[O-])cc1: O | 865
O=C(O)C(CCC(O)=[OH+])c1ccc([N+](=O)[O-])cc1: O | 863

O=C=C(C[SiH3])c1cccs1

[OH+]=C=C(C[SiH3])c1cccs1: O | 718

CC(C)(C)CNC(=O)NCBr

CC(C)(C)CNC(=[OH+])NCBr: O | 900

O=[N+]([O-])CSCCc1ccccc1

O=[N+]([O-])C[SH+]CCc1ccccc1: S | 801